Isomers (computed, gas phase, 298.15 K)

**C3H5BrClNO (±1.4 kJ/mol)**

isomer: ΔH relative to the lowest isomer listed (kJ/mol)
- O=C(CCl)NCBr: 0.0
- O=C(CBr)NCCl: 0.8

**C12H14ClNO3 (±1.1 kJ/mol)**

- COC(=O)C/C(=N\Cc1ccc(Cl)cc1)OC: 0.0
- COC(=O)C/C(=N/Cc1ccc(Cl)cc1)OC: 14.9

**C7H6N2O (±0.8 kJ/mol)**

- N#CC/C=C/C(=O)CC#N: 0.0
- N#CC/C=C\C(=O)CC#N: 5.4

**C4H7NO4 (±1.7 kJ/mol)**

- CNC(=O)OCC(=O)O: 0.0
- O=CN(CO)CC(=O)O: 36.8
- O=C(O)CCC[N+](=O)[O-]: 275.7
- CO[C@@H](CC(=O)O)N=O: 302.9
- CC(=O)OCC[N+](=O)[O-]: 315.3
- COC(=O)CC[N+](=O)[O-]: 321.8
- COC(=O)CCON=O: 330.4
- O=CC[C@@H](O)C[N+](=O)[O-]: 376.0
- O=CC[C@@H](CO)[N+](=O)[O-]: 380.1
- CO[C@@H](C=O)C[N+](=O)[O-]: 439.5
- COC[C@@H](C=O)[N+](=O)[O-]: 447.7
- O=[N+]([O-])OC/C=C/CO: 549.1

**C3H9ClO2SSi (±1.5 kJ/mol)**

- C[S@@](=O)[SiH2]OCCCl: 0.0
- C[S@@](=O)CO[SiH2]CCl: 4.6
- CS(=O)(=O)[C@@H](Cl)C[SiH3]: 67.5
- CS(=O)(=O)C[C@@H]([SiH3])Cl: 69.2

**C7H9FO2 (±0.8 kJ/mol)**

- O=C1O[C@@H](C2CC2)C[C@@H]1F: 0.0
- O=C1O[C@@H](C2CC2)C[C@H]1F: 0.3

**C11H11FO3S (±3 kJ/mol)**

- CC(=O)OCOC(=S)Cc1ccc(F)cc1: 0.0
- CC(=O)OCC(=S)OCc1ccc(F)cc1: 15.6

**C10H12ClNO (±2 kJ/mol)**

- Nc1ccc(C[C@@H](Cl)CC=O)cc1: 0.0
- O=CC[C@@H](CCl)Cc1ccncc1: 26.8
- NC[C@@H](CC=O)c1ccc(Cl)cc1: 28.1
- NCC[C@@H](C=O)c1ccc(Cl)cc1: 28.5
- C/N=C(/CCO)c1ccc(Cl)cc1: 57.1
- C/N=C(/CO)Cc1ccc(Cl)cc1: 57.9